Conformers, computed (gas phase, atoms numbered as in the SMILES, hydrogens last, ±0.1 kcal/mol):

COC(=O)/C=C/C=C\O:

conformer: shape | energy above the lowest (kcal/mol)
1: C1-O2-C3-O4 0°; O2-C3-C5-C6 180°; C5-C6-C7-C8 180°; C7-C8-O9-H17 0° | 0.00
2: C1-O2-C3-O4 0°; O2-C3-C5-C6 -180°; C5-C6-C7-C8 -180°; C7-C8-O9-H17 180° | 0.87
3: C1-O2-C3-O4 0°; O2-C3-C5-C6 0°; C5-C6-C7-C8 -180°; C7-C8-O9-H17 0° | 0.96
4: C1-O2-C3-O4 0°; O2-C3-C5-C6 0°; C5-C6-C7-C8 -180°; C7-C8-O9-H17 -179° | 1.34

COC(=O)/C=C\C=C/O:

1: C1-O2-C3-O4 1°; O2-C3-C5-C6 -171°; C5-C6-C7-C8 -28°; C7-C8-O9-H17 25°; hydrogen bond O9-H···O4 1.60 Å | 0.00
2: C1-O2-C3-O4 0°; O2-C3-C5-C6 -180°; C5-C6-C7-C8 -180°; C7-C8-O9-H17 179° | 0.79
3: C1-O2-C3-O4 0°; O2-C3-C5-C6 -180°; C5-C6-C7-C8 180°; C7-C8-O9-H17 0° | 1.01
4: C1-O2-C3-O4 0°; O2-C3-C5-C6 3°; C5-C6-C7-C8 180°; C7-C8-O9-H17 -179° | 2.58
5: C1-O2-C3-O4 0°; O2-C3-C5-C6 -1°; C5-C6-C7-C8 -179°; C7-C8-O9-H17 0° | 2.70